Isomers (computed, gas phase, 298.15 K)

C16H27NS (±0.012 eV):

{"isomer": "C#C[C@H]1[C@H](C(C)(C)C)S[C@@H]2N[C@H](C)CC[C@]21CC", "relative_enthalpy_ev": 0.273}
{"isomer": "C#C[C@H]1[C@H](C(C)(C)C)S[C@H]2N[C@@H](C)CC[C@]12CC", "relative_enthalpy_ev": 0.263}
{"isomer": "C#C[C@H]1[C@@H](C(C)(C)C)S[C@H]2N[C@@H](C)CC[C@]12CC", "relative_enthalpy_ev": 0.525}
{"isomer": "C#C[C@H]1[C@H](C(C)(C)C)S[C@@H]2N[C@H](C)CC[C@@]21CC", "relative_enthalpy_ev": 0.000}

C8H7F2NO (±0.01 eV):

{"isomer": "C=C/C=C(\\C(=O)CC#N)C(F)F", "relative_enthalpy_ev": 0.039}
{"isomer": "C=C/C=C(/C(=O)CC#N)C(F)F", "relative_enthalpy_ev": 0.000}

C15H19NOS (±0.012 eV):

{"isomer": "C(#CN1COC[C@H]2CCCCC[C@@H]21)c1ccsc1", "relative_enthalpy_ev": 0.000}
{"isomer": "C(#CN1COC[C@H]2CCCCC[C@H]21)c1ccsc1", "relative_enthalpy_ev": 0.037}

C5H6N2O (±0.016 eV):

{"isomer": "C/N=C(/C=O)CC#N", "relative_enthalpy_ev": 1.532}
{"isomer": "N#CCCC(N)=C=O", "relative_enthalpy_ev": 1.715}
{"isomer": "Nc1cccnc1O", "relative_enthalpy_ev": 0.000}
{"isomer": "CC(=O)/N=C/CC#N", "relative_enthalpy_ev": 0.996}
{"isomer": "C=Cc1coc(N)n1", "relative_enthalpy_ev": 0.967}

C6H9FO (±0.008 eV):

{"isomer": "FC[C@H]1O[C@H]1C1CC1", "relative_enthalpy_ev": 0.062}
{"isomer": "FC[C@H]1O[C@@H]1C1CC1", "relative_enthalpy_ev": 0.000}

C17H21N5O (±0.014 eV):

{"isomer": "Nc1nc2ccncc2cc1NC(=O)[C@H]1C[C@@H]2CCNC[C@@H]2C1", "relative_enthalpy_ev": 0.033}
{"isomer": "Nc1nc2ccncc2cc1NC(=O)[C@@H]1C[C@@H]2CCNC[C@@H]2C1", "relative_enthalpy_ev": 0.011}
{"isomer": "Nc1nc2ccncc2cc1NC(=O)[C@H]1C[C@@H]2CCNC[C@H]2C1", "relative_enthalpy_ev": 0.006}
{"isomer": "Nc1nc2ccncc2cc1NC(=O)[C@H]1C[C@H]2CCNC[C@@H]2C1", "relative_enthalpy_ev": 0.000}